Computed bonds broken and formed (isolated molecules, 298.15 K, bond dissociation enthalpies in kcal/mol, machine-learned potential, ±0.5 kcal/mol)

C=C(COC=CCF)OC + Br → CBr + C=C(O)COC=CCF: ΔH -4.6 kcal/mol
  broken: C-O in C=C(COC=CCF)OC 63.0, Br-H in Br 87.2
  formed: C-Br in CBr 70.2, O-H in C=C(O)COC=CCF 84.6